## Reaction thermochemistry (calculated, gas phase, 298.15 K, ±0.8 kcal/mol)

| reaction | heat of reaction (kcal/mol) | ΔG (kcal/mol) |
| --- | --- | --- |
| ClC1CCN(Cc2ccccc2)C1 + O[N+](=O)[O-] (nitric acid) = O=[N+]([O-])c1ccc(CN2CCC(Cl)C2)cc1 + O (water) | -30.8 | -29.1 |
| ClC1CCN(Cc2ccccc2)C1 + O (water) = OC1CCN(Cc2ccccc2)C1 + Cl (hydrogen chloride) | 3.6 | 4.3 |
| ClC1CCN(Cc2ccccc2)C1 = C1=CN(Cc2ccccc2)CC1 + Cl (hydrogen chloride) | 11.2 | 0.3 |
| ClC1CCN(Cc2ccccc2)C1 + ClCl (chlorine) = Clc1cccc(CN2CCC(Cl)C2)c1 + Cl (hydrogen chloride) | -29.7 | -28.9 |